Geometry, computed (gas phase, Å, at the energy minimum)

Nc1ccc(CC(=O)/C=C/Cl)cc1, C10H10ClNO:

23
Nc1ccc(CC(=O)/C=C/Cl)cc1 C10H10ClNO
H -2.6181 -0.3605 -1.9398
O 2.1499 0.9562 2.4013
C -1.8540 -0.6457 -1.2284
C 2.6246 2.7260 0.2884
C 1.4287 2.1830 0.5068
H -1.9436 -2.3053 -3.2087
H -0.8616 1.6358 1.9120
C 0.0822 -1.3713 0.6146
C -1.5351 0.2020 -0.1747
C -0.5664 -0.1444 0.7629
C -1.2007 -1.8695 -1.3722
N -1.5536 -2.7511 -2.3954
H 0.8434 -1.6602 1.3285
C 1.2329 1.2856 1.6767
H -2.0576 1.1459 -0.0804
H -0.2116 0.2801 2.8525
C -0.2301 -2.2250 -0.4317
H 0.2770 -3.1769 -0.5223
H -0.8279 -3.4003 -2.6489
C -0.1801 0.7833 1.8881
H 3.4722 2.5232 0.9254
Cl 2.9401 3.7975 -1.0128
H 0.5894 2.3917 -0.1419

Rotational constants (GHz): 1.085, 0.331, 0.286

O/C(=C/F)Cc1cccs1, C7H7FOS:

17
O/C(=C/F)Cc1cccs1 C7H7FOS
H 0.5247 -1.5434 -1.8266
C -0.2332 -0.1300 3.0118
C -0.4091 1.6251 -2.3016
S 0.0006 1.8102 -0.6491
H -1.0536 -0.2219 3.7038
C -0.2089 0.3460 -2.7316
H 1.3348 -1.4063 0.6060
C 0.9111 -0.4188 0.8018
H -0.7711 2.4677 -2.8657
H 1.6856 0.1912 1.2621
F 0.8698 0.4473 3.5323
C 0.4622 0.1582 -0.5085
C 0.2880 -0.4972 -1.6977
O -1.3467 -1.2209 1.2991
H -0.4043 0.0192 -3.7408
C -0.2378 -0.5614 1.7545
H -1.4120 -1.0651 0.3503

Rotational constants (GHz): 2.418, 0.682, 0.608

CCOCO[C@H]1COCCCC[C@H]1/N=C/CN(C)c1nnn[nH]1, C14H26N6O3:

49
CCOCO[C@H]1COCCCC[C@H]1/N=C/CN(C)c1nnn[nH]1 C14H26N6O3
H -1.9611 -3.0809 -0.8097
H -1.3561 3.6014 -4.0919
H -2.3439 3.5809 -1.8961
H 1.4405 0.9223 -2.5942
H -0.5320 4.8087 -3.1217
N -0.6337 -3.3145 0.7411
H -1.0497 -1.6474 3.1024
H 2.3375 0.4482 2.0963
H 0.8195 2.5725 -0.1443
C -0.5548 1.0236 -0.7753
C 0.6418 -3.1236 1.2021
H -2.2680 -4.5875 0.8595
C 0.8681 1.5815 -0.6037
H -0.2747 -2.8908 -1.3180
H 0.5144 0.7844 4.1025
C -1.3316 3.1841 -1.9690
N 1.2355 -3.8549 2.1301
H -1.0824 1.1826 0.1717
N -0.4243 -0.3999 -1.0535
C -0.9202 -0.7874 3.7583
H 1.1465 3.6687 -4.3592
C -1.1054 -1.1928 -0.3386
N 2.4455 -3.2698 2.3324
C -0.6843 3.7350 -3.2392
N 1.4796 -2.1426 0.8259
H -0.7798 -5.3870 0.3002
C 0.6424 3.0773 -3.5936
H -2.3892 1.2919 -1.7994
H -0.9568 -4.9376 2.0013
H -0.8991 -1.1405 4.7880
H 2.7313 1.6293 -1.6123
H -1.7729 -0.1208 3.6375
H 1.2238 -0.7379 3.5361
H -0.7949 3.5792 -1.1071
C 0.3646 -0.0677 3.4313
H 1.3406 -1.3188 0.2497
N 2.6056 -2.2456 1.5745
C 1.6822 1.7215 -1.8892
O 1.6226 0.7215 0.2545
H 0.4848 2.0791 -4.0090
C -0.9909 -2.6785 -0.5178
C -1.1892 -4.6387 0.9849
C -1.3648 1.6489 -1.9130
O 0.2835 0.3847 2.0841
O 1.5177 2.9958 -2.4826
H 1.5072 2.0224 1.8310
H -1.0107 1.2217 -2.8521
C 1.4893 0.9456 1.6223
H -1.7541 -0.8474 0.4726

Rotational constants (GHz): 0.466, 0.157, 0.147

CCOCO[C@H]1COCCCC[C@H]1/N=C\CN(C)c1nnn[nH]1, C14H26N6O3:

49
CCOCO[C@H]1COCCCC[C@H]1/N=C\CN(C)c1nnn[nH]1 C14H26N6O3
C 3.0046 1.7445 0.3612
H 1.6116 -1.5536 -2.1448
C 0.7243 -1.7828 -1.5519
C 0.2997 0.8641 2.5719
C -2.4361 -0.2884 2.7373
H -3.6462 -2.0051 -2.4494
C -1.6055 -1.9494 -1.8210
H 0.2201 4.2289 -1.4427
H -2.7577 -0.5827 -3.0093
C -1.5117 -2.2339 1.7200
O -0.3637 -1.4864 -2.3571
C -0.2480 1.0956 -0.7339
H 0.7149 -2.8378 -1.2624
H 3.6583 1.2099 -0.3353
H -3.3486 -0.6093 2.2470
H 0.0674 -0.9343 3.6905
H 1.9650 3.6163 0.4619
C 0.0120 -0.6168 2.6402
H -0.9726 0.7475 0.0026
C 2.0136 3.0720 -1.6303
H -1.8081 -1.4432 -0.8745
H 2.3091 -0.0970 1.1541
H -2.3346 0.7890 2.6384
O -0.1398 2.4856 -0.5609
H -1.5311 -3.0228 -1.6220
C 1.0561 0.3325 -0.4880
C -2.6875 -1.6538 -2.8271
H -0.6230 0.8520 -1.7315
N -1.3032 -0.9353 2.0880
H 2.3808 3.9151 -2.2190
H 2.3342 2.1777 -2.1678
H -0.2040 1.4765 3.3180
N -2.6736 -2.8591 1.6627
H 3.5861 1.9143 1.2694
H 0.0673 2.8808 -2.5773
N -0.5560 -3.0795 1.2962
N 1.0659 1.4896 1.7775
H 1.7179 0.4214 -1.3526
H -2.4794 -2.1530 -3.7712
N -1.1471 -4.2414 0.9197
O 0.7622 -1.0654 -0.3361
C 2.6379 3.1062 -0.2279
C 0.4905 3.1875 -1.6136
H 0.3959 -2.8802 1.0464
H -2.4983 -0.5522 3.7978
N -2.3991 -4.0932 1.1525
C 1.8525 0.8108 0.7459
H 0.7684 -1.1507 2.0758
H 3.5588 3.6895 -0.2672

Rotational constants (GHz): 0.404, 0.197, 0.164